Enthalpies of homolysis of CON1CCN(C)CC1 (calculated, gas phase, 298.15 K, machine-learned potential, ±2 kJ/mol)

bond	radicals formed	enthalpy of homolysis (kJ/mol)
C-H	[CH2]ON1CCN(C)CC1 + [H]	403.5
C-H	CON1[CH]CN(C)CC1 + [H]	402.9
C-H	CON1C[CH]N(C)CC1 + [H]	389.4
C-H	[CH2]N1CCN(OC)CC1 + [H]	389.2
C-N	CON1CC[N]CC1 + [CH3]	336.2
N-O	C[O] + CN1CC[N]CC1	232.6
C-O	[CH3] + CN1CCN([O])CC1	227.2